Calculated tautomeric equilibria (gas phase, 298.15 K, ±0.7 kcal/mol)

tautomer A: tautomer B, ΔH (A to B) (kcal/mol), ΔG (A to B) (kcal/mol)
- COC(=O)CC(=O)c1cccc([N+](=O)[O-])c1: COC(=O)C=C(O)c1cccc([N+](=O)[O-])c1, -2.8, -2.2